## Conformers (computed, gas phase, atoms numbered as in the SMILES, hydrogens last, ±0.1 kcal/mol)

### C=C[C@H](C)N/C=C/C(N)=O

| conformer | shape | ΔE (kcal/mol) |
| --- | --- | --- |
| 1 | C1-C2-C3-C4 -112°; C2-C3-N5-C6 -77°; C3-N5-C6-C7 8°; C6-C7-C8-N9 -179°; C7-C8-N9-H21 170° | 0.00 |
| 2 | C1-C2-C3-C4 0°; C2-C3-N5-C6 -159°; C3-N5-C6-C7 9°; C6-C7-C8-N9 -179°; C7-C8-N9-H21 169° | 0.29 |
| 3 | C1-C2-C3-C4 -7°; C2-C3-N5-C6 -74°; C3-N5-C6-C7 -10°; C6-C7-C8-N9 -180°; C7-C8-N9-H21 -18° | 0.68 |
| 4 | C1-C2-C3-C4 -119°; C2-C3-N5-C6 -158°; C3-N5-C6-C7 -9°; C6-C7-C8-N9 -178°; C7-C8-N9-H21 -170° | 0.75 |
| 5 | C1-C2-C3-C4 -124°; C2-C3-N5-C6 -68°; C3-N5-C6-C7 158°; C6-C7-C8-N9 178°; C7-C8-N9-H21 17° | 1.46 |

### FC(F)(F)CSSCBr

| conformer | shape | ΔE (kcal/mol) |
| --- | --- | --- |
| 1 | F1-C2-C5-S6 61°; C2-C5-S6-S7 -86°; C5-S6-S7-C8 -95°; S6-S7-C8-Br9 74° | 0.00 |
| 2 | F1-C2-C5-S6 -56°; C2-C5-S6-S7 -90°; C5-S6-S7-C8 94°; S6-S7-C8-Br9 64° | 0.76 |
| 3 | F1-C2-C5-S6 -176°; C2-C5-S6-S7 -92°; C5-S6-S7-C8 94°; S6-S7-C8-Br9 173° | 1.01 |
| 4 | F1-C2-C5-S6 58°; C2-C5-S6-S7 168°; C5-S6-S7-C8 93°; S6-S7-C8-Br9 -74° | 1.37 |
| 5 | F1-C2-C5-S6 61°; C2-C5-S6-S7 84°; C5-S6-S7-C8 88°; S6-S7-C8-Br9 67° | 1.65 |

### COc1ccc([C@H]2C[C@H]2/C=C/C#N)cc1

| conformer | shape | ΔE (kcal/mol) |
| --- | --- | --- |
| 1 | C1-O2-C3-C4 1°; C5-C6-C7-C8 -140°; C8-C9-C10-C11 -147° | 0.00 |
| 2 | C1-O2-C3-C4 180°; C5-C6-C7-C8 -143°; C8-C9-C10-C11 -145° | 0.00 |
| 3 | C1-O2-C3-C4 -180°; C5-C6-C7-C8 -140°; C8-C9-C10-C11 -146° | 0.03 |

### COc1ccc([C@H]2C[C@H]2/C=C\C#N)cc1

| conformer | shape | ΔE (kcal/mol) |
| --- | --- | --- |
| 1 | C1-O2-C3-C4 -179°; C5-C6-C7-C8 -144°; C8-C9-C10-C11 -146° | 0.00 |
| 2 | C1-O2-C3-C4 0°; C5-C6-C7-C8 -142°; C8-C9-C10-C11 -146° | 0.08 |

### COc1ccc([C@H]2C[C@@H]2/C=C/C#N)cc1

| conformer | shape | ΔE (kcal/mol) |
| --- | --- | --- |
| 1 | C1-O2-C3-C4 -179°; C5-C6-C7-C8 -145°; C8-C9-C10-C11 147° | 0.00 |
| 2 | C1-O2-C3-C4 -179°; C5-C6-C7-C8 50°; C8-C9-C10-C11 146° | 0.13 |
| 3 | C1-O2-C3-C4 2°; C5-C6-C7-C8 153°; C8-C9-C10-C11 7° | 0.88 |
| 4 | C1-O2-C3-C4 -180°; C5-C6-C7-C8 -152°; C8-C9-C10-C11 1° | 1.55 |
| 5 | C1-O2-C3-C4 1°; C5-C6-C7-C8 -117°; C8-C9-C10-C11 12° | 1.83 |

### C=CCC#CC(C)=O

| conformer | shape | ΔE (kcal/mol) |
| --- | --- | --- |
| 1 | C1-C2-C3-C4 0° | 0.00 |
| 2 | C1-C2-C3-C4 0° | 0.20 |
| 3 | C1-C2-C3-C4 1° | 0.31 |
| 4 | C1-C2-C3-C4 -123° | 0.74 |
| 5 | C1-C2-C3-C4 -122° | 0.85 |